**Bond strengths of CC(=O)c1cccc([N+](=O)[O-])n1 (computed, gas phase, 298.15 K, ±0.5 kcal/mol)**

| bond | radicals formed | bond dissociation enthalpy (kcal/mol) |
| --- | --- | --- |
| C-C | [CH3] (methyl radical) + O=[C]c1cccc([N+](=O)[O-])n1 | 90.2 |
| C-C | C[C]=O (acetyl radical) + O=[N+]([O-])c1ccc[c]n1 | 95.1 |
| C-H | [CH2]C(=O)c1cccc([N+](=O)[O-])n1 + [H] (hydrogen atom) | 95.4 |
| C-H | CC(=O)c1[c]ccc([N+](=O)[O-])n1 + [H] (hydrogen atom) | 116.1 |
| C-H | CC(=O)c1c[c]cc([N+](=O)[O-])n1 + [H] (hydrogen atom) | 113.2 |
| C-H | CC(=O)c1cc[c]c([N+](=O)[O-])n1 + [H] (hydrogen atom) | 115.7 |
| C-N | CC(=O)c1ccc[c]n1 + O=[N+][O-] | 66.2 |